Bonds broken and formed, calculated (isolated molecules, 298.15 K, bond dissociation enthalpies in kJ/mol, machine-learned potential, ±2 kJ/mol)

CP(C)N1C=CC=CC1 + N (ammonia) -> NN1C=CC=CC1 + CPC; broken N-P in CP(C)N1C=CC=CC1 231.2, N-H in N (ammonia) 448.6; formed N-N in NN1C=CC=CC1 181.8, P-H in CPC 335.3; ΔH 679.8 - 517.1 = 162.7 kJ/mol